Computed geometry (gas phase, Å, at the energy minimum):

18
C7H7NO2S
N -1.7521 -1.8761 0.9364
S -0.8335 1.0088 -1.6562
C -1.6645 -1.0453 -0.0992
O 1.1441 2.3239 0.1810
H 0.7717 -0.5792 2.7537
H 0.5211 -0.6588 -2.7398
C 0.1598 0.1892 0.8585
C -0.7427 0.0015 -0.1973
H 0.3849 2.2372 -0.4281
C 0.0794 -0.6924 1.9332
O 2.1279 1.1360 1.7605
H -2.3633 -1.2028 -0.9109
H -0.9634 -2.3718 2.7695
H 1.5304 0.6207 -2.0052
C 0.6180 0.4071 -2.5558
H 0.6331 0.9420 -3.5023
C 1.2329 1.2498 0.9680
C -0.8839 -1.6898 1.9337

Structure: CSc1cnccc1C(=O)O